## Computed bonds broken and formed (isolated molecules, 298.15 K, bond dissociation enthalpies in kcal/mol, ±0.7 kcal/mol)

O=C(CC(=O)c1ccc(C(F)(F)F)cc1)B(O)O + CCl (chloromethane) → C (methane) + O=C(CC(=O)c1ccc(C(F)(F)F)cc1Cl)B(O)O
Broken: H-C in O=C(CC(=O)c1ccc(C(F)(F)F)cc1)B(O)O 112.9, C-Cl in CCl (chloromethane) 83.6
Formed: H-C in C (methane) 104.7, C-Cl in O=C(CC(=O)c1ccc(C(F)(F)F)cc1Cl)B(O)O 92.4
ΔH = 196.5 - 197.1 = -0.6 kcal/mol